**Isomers of C8H16N2, computed (gas phase, 298.15 K, machine-learned potential, ±0.8 kJ/mol)**

isomer: ΔH relative to the lowest isomer listed (kJ/mol)
C1CC[C@H]2NCNC[C@H]2C1: 14
C1CC[C@H]2NCNC[C@@H]2C1: 0